# Bond dissociation enthalpies (calculated, gas phase, 298.15 K, some bonds left out, ±0.7 kcal/mol)

## CN(C(=CCl)c1nnon1)S(=O)(=O)C1(O)CCCC1OC(F)(F)F

| bond | radicals formed | bond dissociation enthalpy (kcal/mol) |
| --- | --- | --- |
| C-F | CN(C(=CCl)c1nnon1)S(=O)(=O)C1(O)CCCC1O[C](F)F + [F] | 130.1 |
| C-C | CN([C]=CCl)S(=O)(=O)C1(O)CCCC1OC(F)(F)F + [c]1nnon1 | 120.5 |
| C-H | CN(C(=[C]Cl)c1nnon1)S(=O)(=O)C1(O)CCCC1OC(F)(F)F + [H] | 112.8 |
| O-H | CN(C(=CCl)c1nnon1)S(=O)(=O)C1([O])CCCC1OC(F)(F)F + [H] | 110.7 |
| C-O | CN(C(=CCl)c1nnon1)S(=O)(=O)C1(O)CCCC1[O] + F[C](F)F | 105.6 |
| C-H | CN(C(=CCl)c1nnon1)S(=O)(=O)C1(O)CC[CH]C1OC(F)(F)F + [H] | 100.8 |
| C-H | CN(C(=CCl)c1nnon1)S(=O)(=O)C1(O)C[CH]CC1OC(F)(F)F + [H] | 99.8 |
| C-H | CN(C(=CCl)c1nnon1)S(=O)(=O)C1(O)[CH]CCC1OC(F)(F)F + [H] | 98.6 |
| C-H | [CH2]N(C(=CCl)c1nnon1)S(=O)(=O)C1(O)CCCC1OC(F)(F)F + [H] | 98.4 |
| C-H | CN(C(=CCl)c1nnon1)S(=O)(=O)C1(O)CCC[C]1OC(F)(F)F + [H] | 97.5 |
| C-Cl | [CH]=C(c1nnon1)N(C)S(=O)(=O)C1(O)CCCC1OC(F)(F)F + [Cl] | 97.0 |
| C-O | CN(C(=CCl)c1nnon1)S(=O)(=O)C1(O)[CH]CCC1 + [O]C(F)(F)F | 95.9 |
| C-N | C[N]S(=O)(=O)C1(O)CCCC1OC(F)(F)F + ClC=[C]c1nnon1 | 92.8 |
| C-O | CN(C(=CCl)c1nnon1)S(=O)(=O)[C]1CCCC1OC(F)(F)F + [OH] | 92.0 |
| C-N | [CH3] + O=S(=O)([N]C(=CCl)c1nnon1)C1(O)CCCC1OC(F)(F)F | 74.4 |
| C-S | CN(C(=CCl)c1nnon1)[S](=O)=O + O[C]1CCCC1OC(F)(F)F | 69.1 |
| N-S | C[N]C(=CCl)c1nnon1 + O=[S](=O)C1(O)CCCC1OC(F)(F)F | 55.8 |

## CN(C(=NO)n1ccnn1)C12CNCCC1CCCS2

| bond | radicals formed | bond dissociation enthalpy (kcal/mol) |
| --- | --- | --- |
| C-H | CN(C(=NO)n1[c]cnn1)C12CNCCC1CCCS2 + [H] | 125.1 |
| C-H | CN(C(=NO)n1c[c]nn1)C12CNCCC1CCCS2 + [H] | 123.5 |
| C-H | CN(C(=NO)n1ccnn1)C12CNC[CH]C1CCCS2 + [H] | 99.9 |
| C-H | CN(C(=NO)n1ccnn1)C12CNCCC1C[CH]CS2 + [H] | 99.2 |
| C-H | CN(C(=NO)n1ccnn1)C12CNCCC1[CH]CCS2 + [H] | 99.0 |
| C-N | CN([C]=NO)C12CNCCC1CCCS2 + C1=CN=N[N]1 | 98.2 |
| C-H | [CH2]N(C(=NO)n1ccnn1)C12CNCCC1CCCS2 + [H] | 97.6 |
| N-H | CN(C(=NO)n1ccnn1)C12C[N]CCC1CCCS2 + [H] | 97.2 |
| C-H | CN(C(=NO)n1ccnn1)C12CNCC[C]1CCCS2 + [H] | 94.2 |
| C-H | CN(C(=NO)n1ccnn1)C12[CH]NCCC1CCCS2 + [H] | 94.0 |
| C-H | CN(C(=NO)n1ccnn1)C12CNCCC1CC[CH]S2 + [H] | 93.7 |
| C-H | CN(C(=NO)n1ccnn1)C12CN[CH]CC1CCCS2 + [H] | 92.5 |
| O-H | CN(C(=N[O])n1ccnn1)C12CNCCC1CCCS2 + [H] | 90.1 |
| C-N | [CH3] + ON=C([N]C12CNCCC1CCCS2)n1ccnn1 | 65.2 |
| N-O | CN(C(=[N])n1ccnn1)C12CNCCC1CCCS2 + [OH] | 64.8 |
| C-N | C[N]C(=NO)n1ccnn1 + C1CS[C]2CNCCC2C1 | 62.1 |

## CN(C(=O)C1CCCCN1)c1ncncn1

| bond | radicals formed | bond dissociation enthalpy (kcal/mol) |
| --- | --- | --- |
| C-H | CN(C(=O)C1CCCCN1)c1n[c]ncn1 + [H] | 107.7 |
| C-N | C[N]C(=O)C1CCCCN1 + [c]1ncncn1 | 105.6 |
| C-H | CN(C(=O)C1[CH]CCCN1)c1ncncn1 + [H] | 100.0 |
| C-H | CN(C(=O)C1CC[CH]CN1)c1ncncn1 + [H] | 99.4 |
| C-H | CN(C(=O)C1C[CH]CCN1)c1ncncn1 + [H] | 98.4 |
| C-H | [CH2]N(C(=O)C1CCCCN1)c1ncncn1 + [H] | 95.7 |
| C-H | CN(C(=O)C1CCC[CH]N1)c1ncncn1 + [H] | 94.6 |
| N-H | CN(C(=O)C1CCCC[N]1)c1ncncn1 + [H] | 93.9 |
| C-N | [CH3] + O=C([N]c1ncncn1)C1CCCCN1 | 90.7 |
| C-N | C[N]c1ncncn1 + O=[C]C1CCCCN1 | 88.8 |
| C-C | CN([C]=O)c1ncncn1 + [CH]1CCCCN1 | 76.5 |

## CN(C(=O)N(CCO)c1ccccn1)c1[nH]nnc1F

| bond | radicals formed | bond dissociation enthalpy (kcal/mol) |
| --- | --- | --- |
| C-F | CN(C(=O)N(CCO)c1ccccn1)c1[c]nn[nH]1 + [F] | 129.4 |
| C-H | CN(C(=O)N(CCO)c1cc[c]cn1)c1[nH]nnc1F + [H] | 114.7 |
| C-H | CN(C(=O)N(CCO)c1c[c]ccn1)c1[nH]nnc1F + [H] | 112.8 |
| C-H | CN(C(=O)N(CCO)c1[c]cccn1)c1[nH]nnc1F + [H] | 112.5 |
| C-N | C[N]C(=O)N(CCO)c1ccccn1 + Fc1[c][nH]nn1 | 111.9 |
| C-H | CN(C(=O)N(CCO)c1ccc[c]n1)c1[nH]nnc1F + [H] | 108.4 |
| O-H | CN(C(=O)N(CC[O])c1ccccn1)c1[nH]nnc1F + [H] | 107.0 |
| C-N | CN(C(=O)[N]CCO)c1[nH]nnc1F + [c]1ccccn1 | 101.2 |
| C-O | [CH2]CN(C(=O)N(C)c1[nH]nnc1F)c1ccccn1 + [OH] | 100.2 |
| C-H | CN(C(=O)N([CH]CO)c1ccccn1)c1[nH]nnc1F + [H] | 97.1 |
| C-H | CN(C(=O)N(C[CH]O)c1ccccn1)c1[nH]nnc1F + [H] | 96.5 |
| C-H | [CH2]N(C(=O)N(CCO)c1ccccn1)c1[nH]nnc1F + [H] | 96.1 |
| N-H | CN(C(=O)N(CCO)c1ccccn1)C1=C(F)N=N[N]1 + [H] | 95.9 |
| C-C | [CH2]N(C(=O)N(C)c1[nH]nnc1F)c1ccccn1 + [CH2]O | 88.1 |
| C-N | CN([C]=O)c1[nH]nnc1F + OCC[N]c1ccccn1 | 85.0 |
| C-N | CN(C(=O)[N]c1ccccn1)c1[nH]nnc1F + [CH2]CO | 83.2 |
| C-N | C[N]c1[nH]nnc1F + O=[C]N(CCO)c1ccccn1 | 75.9 |
| C-N | [CH3] + O=C([N]c1[nH]nnc1F)N(CCO)c1ccccn1 | 68.5 |

## CN(C(=O)O)c1sc(N=Cc2ncns2)nc1C(=O)CCl

| bond | radicals formed | bond dissociation enthalpy (kcal/mol) |
| --- | --- | --- |
| C-H | CN(C(=O)O)c1sc(N=Cc2n[c]ns2)nc1C(=O)CCl + [H] | 113.9 |
| C-C | [CH]=Nc1nc(C(=O)CCl)c(N(C)C(=O)O)s1 + [c]1ncns1 | 110.8 |
| O-H | CN(C([O])=O)c1sc(N=Cc2ncns2)nc1C(=O)CCl + [H] | 109.5 |
| C-N | C[N]C(=O)O + O=C(CCl)c1[c]sc(N=Cc2ncns2)n1 | 109.0 |
| C-O | CN([C]=O)c1sc(N=Cc2ncns2)nc1C(=O)CCl + [OH] | 108.1 |
| C-H | CN(C(=O)O)c1sc(N=[C]c2ncns2)nc1C(=O)CCl + [H] | 103.7 |
| C-C | CN(C(=O)O)c1[c]nc(N=Cc2ncns2)s1 + O=[C]CCl | 97.4 |
| C-H | [CH2]N(C(=O)O)c1sc(N=Cc2ncns2)nc1C(=O)CCl + [H] | 96.4 |
| C-N | CN(C(=O)O)c1s[c]nc1C(=O)CCl + [N]=Cc1ncns1 | 94.7 |
| C-H | CN(C(=O)O)c1sc(N=Cc2ncns2)nc1C(=O)[CH]Cl + [H] | 89.0 |
| C-C | CN(C(=O)O)c1sc(N=Cc2ncns2)nc1[C]=O + [CH2]Cl | 82.1 |
| C-N | C[N]c1sc(N=Cc2ncns2)nc1C(=O)CCl + O=[C]O | 77.8 |
| C-Cl | [CH2]C(=O)c1nc(N=Cc2ncns2)sc1N(C)C(=O)O + [Cl] | 74.7 |
| C-N | [CH3] + O=C(O)[N]c1sc(N=Cc2ncns2)nc1C(=O)CCl | 69.6 |

## CN(C(=O)c1nnon1)C(C)(C)CSCC(C)(C)N

| bond | radicals formed | bond dissociation enthalpy (kcal/mol) |
| --- | --- | --- |
| C-C | CN([C]=O)C(C)(C)CSCC(C)(C)N + [c]1nnon1 | 103.3 |
| C-H | [CH2]C(C)(CSCC(C)(C)N)N(C)C(=O)c1nnon1 + [H] | 102.4 |
| C-H | [CH2]C(C)(N)CSCC(C)(C)N(C)C(=O)c1nnon1 + [H] | 101.8 |
| N-H | CN(C(=O)c1nnon1)C(C)(C)CSCC(C)(C)[NH] + [H] | 101.5 |
| C-H | CN(C(=O)c1nnon1)C(C)(C)[CH]SCC(C)(C)N + [H] | 95.1 |
| C-H | [CH2]N(C(=O)c1nnon1)C(C)(C)CSCC(C)(C)N + [H] | 94.3 |
| C-N | C[N]C(C)(C)CSCC(C)(C)N + O=[C]c1nnon1 | 93.4 |
| C-H | CN(C(=O)c1nnon1)C(C)(C)CS[CH]C(C)(C)N + [H] | 92.7 |
| C-N | C[N]C(=O)c1nnon1 + C[C](C)CSCC(C)(C)N | 86.6 |
| C-N | C[C](C)CSCC(C)(C)N(C)C(=O)c1nnon1 + [NH2] | 86.0 |
| C-N | [CH3] + CC(C)(N)CSCC(C)(C)[N]C(=O)c1nnon1 | 84.9 |
| C-C | C[C](CSCC(C)(C)N)N(C)C(=O)c1nnon1 + [CH3] | 82.5 |
| C-C | C[C](N)CSCC(C)(C)N(C)C(=O)c1nnon1 + [CH3] | 79.1 |
| C-S | [CH2]C(C)(C)N(C)C(=O)c1nnon1 + CC(C)(N)C[S] | 75.9 |
| C-C | [CH2]SCC(C)(C)N(C)C(=O)c1nnon1 + C[C](C)N | 75.7 |
| C-C | C[C](C)N(C)C(=O)c1nnon1 + [CH2]SCC(C)(C)N | 75.1 |
| C-S | CN(C(=O)c1nnon1)C(C)(C)C[S] + [CH2]C(C)(C)N | 75.0 |

## CN(C(NCc1conn1)P(C)C)C1(CF)CCCCC1

| bond | radicals formed | bond dissociation enthalpy (kcal/mol) |
| --- | --- | --- |
| C-F | [CH2]C1(N(C)C(NCc2conn2)P(C)C)CCCCC1 + [F] | 112.6 |
| C-C | [CH2]NC(N(C)C1(CF)CCCCC1)P(C)C + [c]1conn1 | 105.6 |
| C-H | CN(C(NCc1conn1)P(C)C)C1(CF)[CH]CCCC1 + [H] | 99.3 |
| C-H | CN(C(NCc1conn1)P(C)C)C1(CF)CC[CH]CC1 + [H] | 99.2 |
| C-H | CN(C(NCc1conn1)P(C)C)C1(CF)C[CH]CCC1 + [H] | 98.9 |
| C-H | CN(C(NCc1conn1)P(C)C)C1([CH]F)CCCCC1 + [H] | 98.3 |
| C-H | [CH2]P(C)C(NCc1conn1)N(C)C1(CF)CCCCC1 + [H] | 97.1 |
| N-H | CN(C([N]Cc1conn1)P(C)C)C1(CF)CCCCC1 + [H] | 93.4 |
| C-H | [CH2]N(C(NCc1conn1)P(C)C)C1(CF)CCCCC1 + [H] | 91.4 |
| C-H | CN([C](NCc1conn1)P(C)C)C1(CF)CCCCC1 + [H] | 90.4 |
| C-H | CN(C(N[CH]c1conn1)P(C)C)C1(CF)CCCCC1 + [H] | 82.2 |
| C-C | CN([C]1CCCCC1)C(NCc1conn1)P(C)C + [CH2]F | 80.3 |
| C-N | [CH3] + CP(C)C([N]C1(CF)CCCCC1)NCc1conn1 | 78.3 |
| C-P | C[P]C(NCc1conn1)N(C)C1(CF)CCCCC1 + [CH3] | 75.6 |
| C-N | CN([CH]P(C)C)C1(CF)CCCCC1 + [NH]Cc1conn1 | 71.4 |
| C-N | C[N]C(NCc1conn1)P(C)C + FC[C]1CCCCC1 | 71.0 |
| C-N | CN(C([NH])P(C)C)C1(CF)CCCCC1 + [CH2]c1conn1 | 69.8 |
| C-N | C[N]C1(CF)CCCCC1 + CP(C)[CH]NCc1conn1 | 65.7 |
| C-P | CN([CH]NCc1conn1)C1(CF)CCCCC1 + C[P]C | 61.3 |

## CN(C(S)=Cn1cccn1)c1ccc(C(F)F)cc1

| bond | radicals formed | bond dissociation enthalpy (kcal/mol) |
| --- | --- | --- |
| C-H | CN(C(S)=Cn1c[c]cn1)c1ccc(C(F)F)cc1 + [H] | 120.5 |
| C-H | CN(C(S)=Cn1[c]ccn1)c1ccc(C(F)F)cc1 + [H] | 117.7 |
| C-H | CN(C(S)=Cn1cc[c]n1)c1ccc(C(F)F)cc1 + [H] | 117.4 |
| C-H | CN(C(S)=Cn1cccn1)c1c[c]c(C(F)F)cc1 + [H] | 112.9 |
| C-H | CN(C(S)=Cn1cccn1)c1[c]cc(C(F)F)cc1 + [H] | 112.5 |
| C-H | CN(C(S)=[C]n1cccn1)c1ccc(C(F)F)cc1 + [H] | 111.3 |
| C-N | [CH]=C(S)N(C)c1ccc(C(F)F)cc1 + C1=C[N]N=C1 | 109.4 |
| C-F | CN(C(S)=Cn1cccn1)c1ccc([CH]F)cc1 + [F] | 107.6 |
| C-C | CN(C(S)=Cn1cccn1)c1cc[c]cc1 + F[CH]F | 107.2 |
| C-H | CN(C(S)=Cn1cccn1)c1ccc([C](F)F)cc1 + [H] | 93.8 |
| C-H | [CH2]N(C(S)=Cn1cccn1)c1ccc(C(F)F)cc1 + [H] | 92.8 |
| C-N | C[N]c1ccc(C(F)F)cc1 + S[C]=Cn1cccn1 | 80.0 |
| C-S | CN([C]=Cn1cccn1)c1ccc(C(F)F)cc1 + [SH] | 79.4 |
| C-N | C[N]C(S)=Cn1cccn1 + FC(F)c1cc[c]cc1 | 78.6 |
| S-H | CN(C([S])=Cn1cccn1)c1ccc(C(F)F)cc1 + [H] | 74.8 |
| C-N | [CH3] + FC(F)c1ccc([N]C(S)=Cn2cccn2)cc1 | 61.1 |